# Bond strengths of CC(=O)NCOS(=O)(=O)O (computed, isolated molecules, 298.15 K, ±0.5 kcal/mol)

bond: radicals formed, bond dissociation enthalpy (kcal/mol)
C-C: [CH3] (methyl radical) + O=[C]NCOS(=O)(=O)O, 93.5
C-N: C[C]=O (acetyl radical) + [NH]COS(=O)(=O)O, 99.2
C-N: CC([NH])=O + [CH2]OS(=O)(=O)O, 105.0
C-O: [CH2]NC(C)=O + [O]S(=O)(=O)O, 91.3
O-S: CC(=O)NC[O] + O=[S](=O)O, 89.3
O-S: CC(=O)NCO[S](=O)=O + [OH] (hydroxyl radical), 98.0
C-H: [CH2]C(=O)NCOS(=O)(=O)O + [H] (hydrogen atom), 98.7
N-H: CC(=O)[N]COS(=O)(=O)O + [H] (hydrogen atom), 111.6
C-H: CC(=O)N[CH]OS(=O)(=O)O + [H] (hydrogen atom), 101.0
O-H: CC(=O)NCOS([O])(=O)=O + [H] (hydrogen atom), 114.6